A relaxed molecule: computed positions (Å); atoms in no particular order

15
C4H5F2NO3
C 0.693 -0.628 -0.519
O 2.271 1.463 -0.500
H 0.603 -0.308 -1.555
O -1.651 0.944 -0.761
C -0.238 -1.790 -0.295
C 0.405 0.522 0.415
H -1.279 -1.586 -0.535
C -0.957 1.149 0.199
F 0.172 -2.843 -1.044
N 1.399 1.671 0.296
H 1.710 -0.982 -0.359
O -1.287 1.970 1.202
H -2.139 2.363 0.977
F -0.179 -2.183 1.012
H 0.478 0.240 1.466

Bonds of each atom but hydrogen, with their lengths:
C1: H3 1.088, C5 1.506, C6 1.509, H11 1.089
O2: N10 1.199
O4: C8 1.202
C5: C1 1.506, H7 1.088, F9 1.356, F14 1.366
C6: C1 1.509, C8 1.515, N10 1.524, H15 1.091
C8: O4 1.202, C6 1.515, O12 1.338
F9: C5 1.356
N10: O2 1.199, C6 1.524
O12: C8 1.338, H13 0.965
F14: C5 1.366

Double bonds: O2=N10, O4=C8

SMILES: O=N[C@H](CC(F)F)C(=O)O

Atoms in the order of the SMILES: O2, N10, C6, C1, C5, F9, F14, C8, O4, O12